**Geometry and vibrations (computed, gas phase, Å, at the energy minimum)**

N#C[C@@H]([C@@H]1NCNC[C@H]1CCO)[C@H](O)NN, C9H19N5O2

35
N#C[C@@H]([C@@H]1NCNC[C@H]1CCO)[C@H](O)NN C9H19N5O2
C 1.52 0.11 0.36
H -4.23 -0.06 -1.16
H 1.52 2.27 0.25
N -2.75 -0.43 0.08
C 0.27 -2.52 -0.47
N 0.30 0.05 -1.81
H -0.60 0.58 2.21
H -2.70 -0.52 1.09
O -2.04 -1.37 -1.94
C 0.17 -0.06 -0.35
H 0.39 0.52 3.66
C 0.39 0.80 2.60
H -0.60 -1.48 1.08
O 0.53 2.21 2.46
H 0.27 2.12 -1.89
H 2.91 0.90 -1.92
N 2.23 1.56 -1.56
H 1.34 2.47 2.91
H 2.44 0.27 2.29
H 1.06 1.33 -3.26
C 1.46 -0.01 1.88
H -2.38 -2.48 -0.32
N 0.94 -3.38 -0.86
H -1.40 -0.68 -2.19
N -4.14 -0.48 -0.25
C -1.98 -1.48 -0.55
H 2.17 -0.69 -0.00
C 2.13 1.44 -0.11
H 1.32 -1.06 2.16
H 0.87 -0.72 -2.14
C -0.54 -1.39 -0.00
H -0.51 0.74 -0.03
H 3.13 1.56 0.32
H -4.43 -1.45 -0.37
C 0.94 1.31 -2.18

Frequencies (harmonic, cm-1): 30, 51, 73, 83, 108, 110, 128, 153, 178, 192, 231, 257, 266, 294, 305, 333, 358, 371, 396, 409, 431, 448, 487, 555, 579, 626, 668, 722, 768, 786, 818, 838, 858, 895, 912, 930, 949, 973, 984, 999, 1007, 1032, 1065, 1079, 1084, 1100, 1125, 1140, 1171, 1173, 1190, 1199, 1206, 1230, 1271, 1288, 1292, 1313, 1332, 1336, 1351, 1371, 1378, 1381, 1393, 1398, 1400, 1407, 1412, 1431, 1487, 1488, 1490, 1503, 1506, 1514, 1520, 1521, 1693, 2289, 2970, 2993, 3013, 3025, 3047, 3052, 3056, 3061, 3065, 3092, 3103, 3124, 3417, 3453, 3506, 3508, 3512, 3570, 3840
Zero-point energy: 805 kJ/mol
Entropy at 298.15 K (vibrations below 60 cm^-1 counted as 60): 540.6 J/(mol K)
Rotational constants (GHz): 0.605, 0.399, 0.347

Cc1cc(-c2cccs2)no1, C8H7NOS

18
Cc1cc(-c2cccs2)no1 C8H7NOS
C 1.30 -1.10 3.32
H 1.24 0.39 -1.97
N -1.43 -0.15 1.15
H 0.12 1.16 -4.22
C -0.72 0.40 -1.08
C -1.77 1.12 -3.18
H 2.35 -1.13 3.05
C 0.19 0.56 -2.09
H 0.99 -2.08 3.66
C 0.49 -0.67 2.15
C 0.80 -0.34 0.87
C -0.42 0.98 -3.30
H 1.17 -0.40 4.15
H -2.47 1.42 -3.94
C -0.45 -0.02 0.29
S -2.32 0.75 -1.61
O -0.84 -0.57 2.34
H 1.78 -0.32 0.42

Frequencies (harmonic, cm-1): 32, 92, 113, 117, 221, 280, 344, 352, 439, 506, 580, 629, 649, 690, 703, 715, 764, 796, 844, 868, 916, 931, 937, 1014, 1029, 1047, 1070, 1079, 1103, 1192, 1259, 1307, 1377, 1419, 1434, 1482, 1486, 1500, 1514, 1599, 1658, 3057, 3128, 3153, 3212, 3228, 3254, 3277
Zero-point energy: 349 kJ/mol
Entropy at 298.15 K (vibrations below 60 cm^-1 counted as 60): 407.3 J/(mol K)
Rotational constants (GHz): 3.215, 0.536, 0.461

O=C(c1nnn[nH]1)N(C#CCCOC(F)(F)F)c1nnon1, C8H5F3N8O3

27
O=C(c1nnn[nH]1)N(C#CCCOC(F)(F)F)c1nnon1 C8H5F3N8O3
F -1.56 1.58 -2.00
H -2.28 -0.56 -1.09
C -1.39 0.76 -3.03
C -1.82 -1.21 -1.84
N 3.12 -0.97 2.89
H -1.64 -2.97 -0.64
C 1.05 0.99 1.80
H -2.58 -1.67 -2.47
H -0.01 3.49 2.07
C -0.97 -2.28 -1.16
O 1.83 1.72 2.37
O 4.39 -1.37 2.70
F -0.51 1.30 -3.86
N 3.63 -0.99 0.73
N -2.39 1.82 1.14
N 1.39 -0.29 1.39
F -2.57 0.68 -3.66
N 4.66 -1.38 1.32
N -1.91 2.96 1.50
C -0.04 -1.67 -0.22
N -1.43 0.86 1.14
C -0.33 1.47 1.53
H -0.43 -2.84 -1.92
C 0.65 -1.04 0.54
N -0.62 2.76 1.75
O -0.93 -0.44 -2.66
C 2.69 -0.74 1.69

Frequencies (harmonic, cm-1): 3, 10, 17, 26, 45, 50, 57, 82, 84, 119, 160, 178, 213, 215, 230, 308, 316, 344, 366, 421, 441, 442, 455, 480, 538, 593, 610, 626, 640, 659, 670, 679, 694, 734, 742, 780, 822, 839, 893, 946, 957, 1000, 1016, 1047, 1070, 1075, 1085, 1104, 1107, 1116, 1192, 1226, 1238, 1248, 1283, 1289, 1314, 1327, 1335, 1386, 1402, 1444, 1456, 1476, 1487, 1524, 1562, 1597, 1761, 2363, 3061, 3070, 3108, 3135, 3643
Zero-point energy: 431 kJ/mol
Entropy at 298.15 K (vibrations below 60 cm^-1 counted as 60): 609.9 J/(mol K)
Rotational constants (GHz): 0.411, 0.180, 0.146